# Calculated conformers of C[Si](C)(C)[C@H]1CC[C@H](NC(=O)c2ncn[nH]2)SC1 (gas phase, atoms numbered as in the SMILES, hydrogens last, ±0.1 kcal/mol)

conformer: shape | energy above the lowest (kcal/mol)
1: C1-Si2-C5-C6 55°; C7-C8-N9-C10 132°; C8-N9-C10-O11 -5°; N9-C10-C12-N13 -1°; Si2 on C5 equatorial; N9 on C8 equatorial | 0.00
2: C1-Si2-C5-C6 172°; C7-C8-N9-C10 75°; C8-N9-C10-O11 -1°; N9-C10-C12-N13 2° | 2.85
3: C1-Si2-C5-C6 171°; C7-C8-N9-C10 153°; C8-N9-C10-O11 -8°; N9-C10-C12-N13 -2° | 3.41
4: C1-Si2-C5-C6 180°; C7-C8-N9-C10 154°; C8-N9-C10-O11 165°; N9-C10-C12-N13 -6°; Si2 on C5 equatorial; N9 on C8 equatorial | 4.00